Relaxed molecules: calculated positions (Å); atoms in the order of the SMILES, hydrogens last

| atom | x (Å) | y (Å) | z (Å) |
| --- | --- | --- | --- |
| C1 | 0.06 | 2.43 | -1.11 |
| C2 | 0.32 | 1.14 | -1.29 |
| C3 | -0.53 | 0.04 | -0.72 |
| C4 | 0.17 | -0.63 | 0.46 |
| O5 | 1.34 | -1.20 | -0.04 |
| O6 | 0.44 | 0.28 | 1.49 |
| C7 | -0.75 | -1.69 | 1.06 |
| Cl8 | 0.10 | -2.66 | 2.29 |
| H9 | -0.82 | 2.77 | -0.57 |
| H10 | 0.71 | 3.20 | -1.52 |
| H11 | 1.20 | 0.83 | -1.83 |
| H12 | -0.73 | -0.71 | -1.47 |
| H13 | -1.48 | 0.45 | -0.36 |
| H14 | 1.76 | -1.68 | 0.68 |
| H15 | 0.90 | 1.03 | 1.09 |
| H16 | -1.60 | -1.21 | 1.55 |
| H17 | -1.09 | -2.37 | 0.29 |

Bonds of each atom but hydrogen, with their lengths:
C1: C2 1.33, H9 1.09, H10 1.09
C2: C1 1.33, C3 1.50, H11 1.08
C3: C2 1.50, C4 1.53, H12 1.08, H13 1.10
C4: C3 1.53, O5 1.39, O6 1.40, C7 1.53
O5: C4 1.39, H14 0.96
O6: C4 1.40, H15 0.97
C7: C4 1.53, Cl8 1.78, H16 1.09, H17 1.08
Cl8: C7 1.78

Double bond: C1=C2

SMILES: C=CCC(O)(O)CCl

---

| atom | x (Å) | y (Å) | z (Å) |
| --- | --- | --- | --- |
| F1 | 2.52 | 1.71 | -0.84 |
| Si2 | 1.87 | 0.27 | -0.65 |
| C3 | 0.12 | 0.56 | -0.03 |
| O4 | -0.45 | -0.76 | 0.15 |
| C5 | -1.72 | -0.77 | 0.58 |
| F6 | -2.10 | -2.03 | 0.70 |
| F7 | -1.86 | -0.17 | 1.76 |
| F8 | -2.55 | -0.15 | -0.26 |
| H9 | 1.85 | -0.42 | -1.94 |
| H10 | 2.65 | -0.47 | 0.36 |
| H11 | 0.12 | 1.09 | 0.92 |
| H12 | -0.47 | 1.13 | -0.75 |

Bonds of each atom but hydrogen, with their lengths:
F1: Si2 1.59
Si2: F1 1.59, C3 1.88, H9 1.46, H10 1.48
C3: Si2 1.88, O4 1.45, H11 1.09, H12 1.09
O4: C3 1.45, C5 1.34
C5: O4 1.34, F6 1.32, F7 1.33, F8 1.33
F6: C5 1.32
F7: C5 1.33
F8: C5 1.33

SMILES: F[SiH2]COC(F)(F)F

---

| atom | x (Å) | y (Å) | z (Å) |
| --- | --- | --- | --- |
| O1 | -1.93 | -1.02 | 1.62 |
| C2 | -1.93 | 0.05 | 0.67 |
| C3 | -0.57 | 0.26 | 0.09 |
| C4 | 0.20 | 1.34 | 0.22 |
| C5 | 1.55 | 1.15 | -0.42 |
| C6 | 1.38 | -0.15 | -1.22 |
| C7 | 0.16 | -0.85 | -0.63 |
| O8 | 0.60 | -1.85 | 0.29 |
| H9 | -1.38 | -0.74 | 2.36 |
| H10 | -2.64 | -0.26 | -0.10 |
| H11 | -2.31 | 0.97 | 1.12 |
| H12 | -0.08 | 2.24 | 0.75 |
| H13 | 1.84 | 1.99 | -1.05 |
| H14 | 2.32 | 1.05 | 0.36 |
| H15 | 1.18 | 0.09 | -2.27 |
| H16 | 2.24 | -0.81 | -1.19 |
| H17 | -0.46 | -1.32 | -1.40 |
| H18 | -0.18 | -2.11 | 0.81 |

Bonds of each atom but hydrogen, with their lengths:
O1: C2 1.43, H9 0.96
C2: O1 1.43, C3 1.49, H10 1.09, H11 1.09
C3: C2 1.49, C4 1.33, C7 1.51
C4: C3 1.33, C5 1.51, H12 1.08
C5: C4 1.51, C6 1.54, H13 1.09, H14 1.10
C6: C5 1.54, C7 1.53, H15 1.10, H16 1.08
C7: C3 1.51, C6 1.53, O8 1.43, H17 1.09
O8: C7 1.43, H18 0.97

Double bond: C3=C4

SMILES: OCC1=CCC[C@H]1O